Calculated positions (Å), a relaxed molecule. Atoms in no particular order

atom	x (Å)	y (Å)	z (Å)
C1	0.996	-0.338	0.943
H2	3.048	1.378	1.592
C3	-0.616	1.946	-1.108
H4	-3.476	-0.908	-0.849
H5	-3.291	-0.053	0.706
O6	-1.667	-1.206	0.111
H7	-3.492	-1.825	0.679
H8	4.409	0.132	1.485
H9	2.807	-1.596	0.904
C10	3.355	0.357	1.403
H11	0.770	0.700	1.192
H12	1.102	-0.088	-1.209
H13	-1.143	2.868	-0.894
H14	0.678	-1.711	-0.707
O15	-1.341	0.923	-0.437
H16	0.405	2.015	-0.733
C17	-0.945	-0.366	-0.659
H18	-0.608	1.761	-2.181
H19	0.438	-0.966	1.640
C20	-3.074	-0.969	0.161
Br21	-1.349	-0.811	-2.654
C22	2.464	-0.582	1.089
C23	0.529	-0.657	-0.480

Bonds of each atom but hydrogen, with their lengths:
C1: H11 1.091, H19 1.092, C22 1.495, C23 1.531
C3: H13 1.083, O15 1.422, H16 1.090, H18 1.089
O6: C17 1.349, C20 1.428
C10: H2 1.083, H8 1.081, C22 1.332
O15: C3 1.422, C17 1.367
C17: O6 1.349, O15 1.367, Br21 2.084, C23 1.513
C20: H4 1.089, H5 1.088, O6 1.428, H7 1.084
Br21: C17 2.084
C22: C1 1.495, H9 1.086, C10 1.332
C23: C1 1.531, H12 1.088, H14 1.088, C17 1.513

Double bond: C10=C22

SMILES: C=CCCC(Br)(OC)OC

Atoms in the order of the SMILES: C10, C22, C1, C23, C17, Br21, O15, C3, O6, C20